Computed bond lengths and angles (gas phase, atoms numbered as in the SMILES, hydrogens last)

CC[C@H]1C[C@H]1/C=C/Cl

bond,length (Å)
C1-C2,1.523
C2-C3,1.506
C3-C4,1.496
C4-C5,1.514
C5-C6,1.471
C6=C7,1.330
C7-Cl8,1.728
C5-C3,1.515

angle,value (degrees)
C1-C2-C3,112.1
C2-C3-C4,121.1
C2-C3-C5,121.2
C4-C3-C5,60.4
C3-C4-C5,60.5
C4-C5-C6,119.8
C4-C5-C3,59.2
C6-C5-C3,121.1
C5-C6-C7,122.4
C6-C7-Cl8,122.6

CC[C@H]1C[C@@H]1/C=C\Cl

bond,length (Å)
C1-C2,1.523
C2-C3,1.505
C3-C4,1.493
C4-C5,1.515
C5-C6,1.465
C6=C7,1.332
C7-Cl8,1.730
C5-C3,1.512

angle,value (degrees)
C1-C2-C3,112.2
C2-C3-C4,120.6
C2-C3-C5,118.5
C4-C3-C5,60.5
C3-C4-C5,60.3
C4-C5-C6,118.8
C4-C5-C3,59.1
C6-C5-C3,119.2
C5-C6-C7,126.8
C6-C7-Cl8,123.3

O/N=C/C=C/CCl

bond,length (Å)
O1-N2,1.395
N2=C3,1.280
C3-C4,1.448
C4=C5,1.338
C5-C6,1.485
C6-Cl7,1.796

angle,value (degrees)
O1-N2-C3,110.4
N2-C3-C4,118.9
C3-C4-C5,122.5
C4-C5-C6,122.9
C5-C6-Cl7,110.4

O/N=C\C=C/CCl

bond,length (Å)
O1-N2,1.398
N2=C3,1.284
C3-C4,1.453
C4=C5,1.342
C5-C6,1.487
C6-Cl7,1.795

angle,value (degrees)
O1-N2-C3,111.9
N2-C3-C4,126.4
C3-C4-C5,124.8
C4-C5-C6,126.1
C5-C6-Cl7,110.0

CSc1cnc(Cc2ccccc2)cn1

bond,length (Å)
C1-S2,1.797
S2-C3,1.754
C3:C4,1.404
C4:N5,1.323
N5:C6,1.344
C6-C7,1.503
C7-C8,1.511
C8:C9,1.396
C9:C10,1.389
C10:C11,1.392
C11:C12,1.389
C12:C13,1.392
C6:C14,1.388
C14:N15,1.338
N15:C3,1.327
C13:C8,1.392

angle,value (degrees)
C1-S2-C3,100.3
S2-C3-C4,118.3
S2-C3-N15,120.4
C4-C3-N15,121.3
C3-C4-N5,122.0
C4-N5-C6,117.1
N5-C6-C7,117.7
N5-C6-C14,120.4
C7-C6-C14,121.9
C6-C7-C8,111.6
C7-C8-C9,120.2
C7-C8-C13,120.8
C9-C8-C13,119.0
C8-C9-C10,120.5

O=C(O)N(CCO)c1ccc(Cl)cc1

bond,length (Å)
O1=C2,1.217
C2-O3,1.347
C2-N4,1.356
N4-C5,1.459
C5-C6,1.521
C6-O7,1.413
N4-C8,1.428
C8:C9,1.391
C9:C10,1.389
C10:C11,1.389
C11-Cl12,1.730
C11:C13,1.389
C13:C14,1.389
C14:C8,1.389

angle,value (degrees)
O1-C2-O3,122.7
O1-C2-N4,124.9
O3-C2-N4,112.3
C2-N4-C5,117.2
C2-N4-C8,121.7
C5-N4-C8,118.0
N4-C5-C6,112.7
C5-C6-O7,112.5
N4-C8-C9,120.1
N4-C8-C14,119.6
C9-C8-C14,120.3
C8-C9-C10,120.0
C9-C10-C11,119.2
C10-C11-Cl12,119.4